**Bond strengths (calculated, gas phase, 298.15 K, some bonds left out, ±2 kJ/mol)**

CC(=O)C1NC1C=O:

bond: radicals formed | bond dissociation enthalpy (kJ/mol)
C-H: CC(=O)[C]1NC1C=O + [H] | 424.1
C-H: CC(=O)C1N[C]1C=O + [H] | 415.4
N-H: CC(=O)C1[N]C1C=O + [H] | 414.7
C-H: [CH2]C(=O)C1NC1C=O + [H] | 402.6
C-H: CC(=O)C1NC1[C]=O + [H] | 383.6
C-C: C[C]=O + O=CC1[CH]N1 | 378.7
C-C: CC(=O)C1[CH]N1 + [CH]=O | 374.9
C-C: [CH3] + O=[C]C1NC1C=O | 369.1

NC(=O)C1=CCCC1C(F)F:

C-F: NC(=O)C1=CCCC1[CH]F + [F] | 510.1
C-H: NC(=O)C1=[C]CCC1C(F)F + [H] | 472.8
N-H: [NH]C(=O)C1=CCCC1C(F)F + [H] | 465.4
C-C: N[C]=O + FC(F)C1[C]=CCC1 | 436.9
C-H: NC(=O)C1=CCCC1[C](F)F + [H] | 428.8
C-N: [NH2] + O=[C]C1=CCCC1C(F)F | 411.1
C-H: NC(=O)C1=CC[CH]C1C(F)F + [H] | 409.5
C-H: NC(=O)C1=CCC[C]1C(F)F + [H] | 364.9
C-H: NC(=O)C1=C[CH]CC1C(F)F + [H] | 347.4
C-C: NC(=O)C1=CCC[CH]1 + F[CH]F | 344.9

O=C(O)CC(=O)c1ccc([N+](=O)[O-])cc1:

C-H: O=C(O)CC(=O)c1c[c]c([N+](=O)[O-])cc1 + [H] | 484.0
C-H: O=C(O)CC(=O)c1[c]cc([N+](=O)[O-])cc1 + [H] | 470.8
O-H: [O]C(=O)CC(=O)c1ccc([N+](=O)[O-])cc1 + [H] | 463.3
C-O: O=[C]CC(=O)c1ccc([N+](=O)[O-])cc1 + [OH] | 456.9
C-C: O=[C]CC(=O)O + O=[N+]([O-])c1cc[c]cc1 | 409.3
C-H: O=C(O)[CH]C(=O)c1ccc([N+](=O)[O-])cc1 + [H] | 384.3
C-C: O=[C]O + [CH2]C(=O)c1ccc([N+](=O)[O-])cc1 | 353.2
C-C: [CH2]C(=O)O + O=[C]c1ccc([N+](=O)[O-])cc1 | 329.0
C-N: O=C(O)CC(=O)c1cc[c]cc1 + O=[N+][O-] | 299.8

N#CC(NC(=O)c1ccccc1)C(=O)O:

C-H: N#CC(NC(=O)c1c[c]ccc1)C(=O)O + [H] | 473.5
C-H: N#CC(NC(=O)c1cc[c]cc1)C(=O)O + [H] | 473.1
O-H: N#CC(NC(=O)c1ccccc1)C([O])=O + [H] | 469.5
C-H: N#CC(NC(=O)c1[c]cccc1)C(=O)O + [H] | 466.0
C-O: N#CC([C]=O)NC(=O)c1ccccc1 + [OH] | 460.2
N-H: N#CC([N]C(=O)c1ccccc1)C(=O)O + [H] | 454.7
C-C: N#CC(N[C]=O)C(=O)O + [c]1ccccc1 | 433.0
C-N: N#CC([NH])C(=O)O + O=[C]c1ccccc1 | 407.7
C-C: [C]#N + O=C(O)[CH]NC(=O)c1ccccc1 | 398.7
C-H: N#C[C](NC(=O)c1ccccc1)C(=O)O + [H] | 355.4
C-N: N#C[CH]C(=O)O + [NH]C(=O)c1ccccc1 | 339.8
C-C: N#C[CH]NC(=O)c1ccccc1 + O=[C]O | 302.8

CN(C)N1CCN(Br)CC1:

C-H: CN(C)N1[CH]CN(Br)CC1 + [H] | 389.5
C-H: [CH2]N(C)N1CCN(Br)CC1 + [H] | 388.5
C-N: [CH3] + C[N]N1CCN(Br)CC1 | 269.2
N-N: C[N]C + BrN1CC[N]CC1 | 243.2
Br-N: CN(C)N1CC[N]CC1 + [Br] | 205.4

C=CCCC#CN:

C-N: [C]#CCCC=C + [NH2] | 498.5
C-H: [CH]=CCCC#CN + [H] | 463.9
C-C: [CH2]CC=C + [C]#CN | 454.8
C-H: C=[C]CCC#CN + [H] | 450.4
C-C: [CH]=C + [CH2]CC#CN | 422.9
C-H: C=CC[CH]C#CN + [H] | 367.6
C-H: C=C[CH]CC#CN + [H] | 360.2
N-H: C=CCCC#C[NH] + [H] | 356.5
C-C: [CH2]C=C + [CH2]C#CN | 258.9

COC(Cc1ccc([N+](=O)[O-])cc1)OC:

C-H: COC(Cc1c[c]c([N+](=O)[O-])cc1)OC + [H] | 482.6
C-H: COC(Cc1[c]cc([N+](=O)[O-])cc1)OC + [H] | 474.0
C-C: [CH2]C(OC)OC + O=[N+]([O-])c1cc[c]cc1 | 440.3
C-H: [CH2]OC(Cc1ccc([N+](=O)[O-])cc1)OC + [H] | 407.8
C-H: CO[C](Cc1ccc([N+](=O)[O-])cc1)OC + [H] | 402.0
C-O: C[O] + CO[CH]Cc1ccc([N+](=O)[O-])cc1 | 370.9
C-H: COC([CH]c1ccc([N+](=O)[O-])cc1)OC + [H] | 370.2
C-O: [CH3] + COC([O])Cc1ccc([N+](=O)[O-])cc1 | 349.0
C-C: CO[CH]OC + [CH2]c1ccc([N+](=O)[O-])cc1 | 320.3
C-N: COC(Cc1cc[c]cc1)OC + O=[N+][O-] | 311.3

C=CCCCC#N:

C-C: [CH2]CCC=C + [C]#N | 510.8
C-H: [CH]=CCCCC#N + [H] | 467.0
C-H: C=[C]CCCC#N + [H] | 451.2
C-C: [CH]=C + [CH2]CCC#N | 423.6
C-H: C=CC[CH]CC#N + [H] | 420.9
C-H: C=CCC[CH]C#N + [H] | 391.4
C-H: C=C[CH]CCC#N + [H] | 362.2
C-C: [CH2]CC=C + [CH2]C#N | 352.7
C-C: [CH2]C=C + [CH2]CC#N | 321.5